**Electron affinities of radicals (calculated, gas phase, 298.15 K, machine-learned potential, ±0.5 kcal/mol)**

radical	anion	electron affinity (kcal/mol)
NC(=O)[C]1CC2CCCC1C2	NC(=O)[C-]1CC2CCCC1C2	30.8
CC(=O)N[CH]C(=O)Nc1cccc(C(F)(F)F)c1	CC(=O)N[CH-]C(=O)Nc1cccc(C(F)(F)F)c1	47.5
[NH]c1coc([N+](=O)[O-])n1	[NH-]c1coc([N+](=O)[O-])n1	54.4
[CH2]C(=O)NCC(=O)Nc1cccc(C(F)(F)F)c1	[CH2-]C(=O)NCC(=O)Nc1cccc(C(F)(F)F)c1	57.5
CC[N]C(=O)OCOC	CC[N-]C(=O)OCOC	65.4
[NH]C(=O)C1CC2CCCC1C2	[NH-]C(=O)C1CC2CCCC1C2	66.0
COC(=O)C=C([O])C[Si](C)(C)C	COC(=O)C=C([O-])C[Si](C)(C)C	66.0
CC(=O)NCC(=O)[N]c1cccc(C(F)(F)F)c1	CC(=O)NCC(=O)[N-]c1cccc(C(F)(F)F)c1	80.8
CC(=O)[N]CC(=O)Nc1cccc(C(F)(F)F)c1	CC(=O)[N-]CC(=O)Nc1cccc(C(F)(F)F)c1	85.1